Conformers (calculated, gas phase, atoms numbered as in the SMILES, hydrogens last, from a machine-learned potential, ±0.1 kcal/mol):

C[C@H]1[C@H](F)[C@@](C#N)(OCCN(C)C)CN1B(O)O

conformer: shape | ΔE (kcal/mol)
1: C3-C5-O8-C9 166°; C5-O8-C9-C10 -104°; O8-C9-C10-N11 -61°; C9-C10-N11-C12 161°; C14-N15-B16-O17 -175° | 0.00
2: C3-C5-O8-C9 -170°; C5-O8-C9-C10 -166°; O8-C9-C10-N11 82°; C9-C10-N11-C12 -66°; C14-N15-B16-O17 -174° | 0.42
3: C3-C5-O8-C9 171°; C5-O8-C9-C10 162°; O8-C9-C10-N11 -73°; C9-C10-N11-C12 -61°; C14-N15-B16-O17 7° | 0.99
4: C3-C5-O8-C9 -66°; C5-O8-C9-C10 -167°; O8-C9-C10-N11 -177°; C9-C10-N11-C12 65°; C14-N15-B16-O17 -174° | 1.22
5: C3-C5-O8-C9 -64°; C5-O8-C9-C10 -173°; O8-C9-C10-N11 -177°; C9-C10-N11-C12 78°; C14-N15-B16-O17 9° | 1.38

C[C@H]1[C@@H](F)[C@](C#N)(OCCN(C)C)CN1B(O)O

1: C3-C5-O8-C9 73°; C5-O8-C9-C10 -178°; O8-C9-C10-N11 75°; C9-C10-N11-C12 160°; C14-N15-B16-O17 15° | 0.00
2: C3-C5-O8-C9 -177°; C5-O8-C9-C10 -175°; O8-C9-C10-N11 -174°; C9-C10-N11-C12 166°; C14-N15-B16-O17 7° | 2.66
3: C3-C5-O8-C9 175°; C5-O8-C9-C10 -113°; O8-C9-C10-N11 179°; C9-C10-N11-C12 158°; C14-N15-B16-O17 -172° | 3.81
4: C3-C5-O8-C9 -72°; C5-O8-C9-C10 127°; O8-C9-C10-N11 -77°; C9-C10-N11-C12 159°; C14-N15-B16-O17 -1° | 5.74
5: C3-C5-O8-C9 -68°; C5-O8-C9-C10 132°; O8-C9-C10-N11 -67°; C9-C10-N11-C12 92°; C14-N15-B16-O17 -179° | 5.75